# Proton affinities (computed, gas phase, 298.15 K, machine-learned potential, ±0.6 kcal/mol)

## c1cc2c(nn1)C(OC13CCCCC1CCC3)CN2

{"ion_formed": "c1cc2c(n[nH+]1)C(OC13CCCCC1CCC3)CN2", "atom": "N", "proton_affinity_kcal_per_mol": 239.8}
{"ion_formed": "c1cc2c([nH+]n1)C(OC13CCCCC1CCC3)CN2", "atom": "N", "proton_affinity_kcal_per_mol": 234.2}
{"ion_formed": "c1cc2c(nn1)C(OC13CCCCC1CCC3)C[NH2+]2", "atom": "N", "proton_affinity_kcal_per_mol": 209.5}
{"ion_formed": "c1cc2c(nn1)C([OH+]C13CCCCC1CCC3)CN2", "atom": "O", "proton_affinity_kcal_per_mol": 206.5}

## c1cc2c(nn1)CC2

{"ion_formed": "c1cc2c(n[nH+]1)CC2", "atom": "N", "proton_affinity_kcal_per_mol": 225.3}
{"ion_formed": "c1cc2c([nH+]n1)CC2", "atom": "N", "proton_affinity_kcal_per_mol": 223.2}